Calculated conformers (gas phase, atoms numbered as in the SMILES, hydrogens last, ±0.1 kcal/mol)

N#CC(F)(F)CN(/C=N/O)c1c(F)c(F)cc(O)c1Cl:

conformer	shape	ΔE (kcal/mol)
1	C2-C3-C6-N7 -58°; C3-C6-N7-C8 100°; C6-N7-C8-N9 -5°; C8-N9-O10-H24 173°; C6-N7-C11-C12 -60°	0.00
2	C2-C3-C6-N7 -62°; C3-C6-N7-C8 -98°; C6-N7-C8-N9 5°; C8-N9-O10-H24 -177°; C6-N7-C11-C12 58°	0.44
3	C2-C3-C6-N7 59°; C3-C6-N7-C8 -92°; C6-N7-C8-N9 -2°; C8-N9-O10-H24 -171°; C6-N7-C11-C12 -111°	0.92
4	C2-C3-C6-N7 -65°; C3-C6-N7-C8 -92°; C6-N7-C8-N9 -2°; C8-N9-O10-H24 -175°; C6-N7-C11-C12 -113°	1.27
5	C2-C3-C6-N7 -59°; C3-C6-N7-C8 108°; C6-N7-C8-N9 166°; C8-N9-O10-H24 -180°; C6-N7-C11-C12 -62°	1.53

N#CC(F)(F)CN(/C=N\O)c1c(F)c(F)cc(O)c1Cl:

conformer	shape	ΔE (kcal/mol)
1	C2-C3-C6-N7 62°; C3-C6-N7-C8 89°; C6-N7-C8-N9 162°; C8-N9-O10-H24 -178°; C6-N7-C11-C12 -61°	0.00
2	C2-C3-C6-N7 -57°; C3-C6-N7-C8 103°; C6-N7-C8-N9 -9°; C8-N9-O10-H24 -171°; C6-N7-C11-C12 -63°	0.10
3	C2-C3-C6-N7 -65°; C3-C6-N7-C8 -84°; C6-N7-C8-N9 -168°; C8-N9-O10-H24 179°; C6-N7-C11-C12 -109°	0.75
4	C2-C3-C6-N7 179°; C3-C6-N7-C8 -90°; C6-N7-C8-N9 -163°; C8-N9-O10-H24 178°; C6-N7-C11-C12 63°	0.75
5	C2-C3-C6-N7 58°; C3-C6-N7-C8 -88°; C6-N7-C8-N9 -12°; C8-N9-O10-H24 172°; C6-N7-C11-C12 -107°	0.82

N#CC(F)(F)c1cccc(NO)c1:

conformer	shape	ΔE (kcal/mol)
1	C2-C3-C6-C7 -86°; C9-C10-N11-O12 160°; C10-N11-O12-H18 123°	0.00
2	C2-C3-C6-C7 -89°; C9-C10-N11-O12 -25°; C10-N11-O12-H18 123°	0.10
3	C2-C3-C6-C7 -87°; C9-C10-N11-O12 23°; C10-N11-O12-H18 -123°	0.10

N#CC(F)(F)c1cccnc1Cc1ccccc1CC(=O)O:

conformer	shape	ΔE (kcal/mol)
1	C2-C3-C6-C7 -96°; N10-C11-C12-C13 120°; C11-C12-C13-C14 121°; C17-C18-C19-C20 -64°; C18-C19-C20-O21 105°	0.00
2	C2-C3-C6-C7 -115°; N10-C11-C12-C13 14°; C11-C12-C13-C14 -121°; C17-C18-C19-C20 -137°; C18-C19-C20-O21 -132°; hydrogen bond O22-H···N1 2.29 Å	0.10
3	C2-C3-C6-C7 113°; N10-C11-C12-C13 -50°; C11-C12-C13-C14 -88°; C17-C18-C19-C20 -103°; C18-C19-C20-O21 -22°	0.15
4	C2-C3-C6-C7 1°; N10-C11-C12-C13 59°; C11-C12-C13-C14 85°; C17-C18-C19-C20 97°; C18-C19-C20-O21 94°	0.30
5	C2-C3-C6-C7 -1°; N10-C11-C12-C13 -61°; C11-C12-C13-C14 -87°; C17-C18-C19-C20 -84°; C18-C19-C20-O21 101°	0.77